# Tautomeric equilibria, computed (isolated molecules, 298.15 K, ±0.03 eV)

tautomer A: tautomer B; ΔH (A to B) (eV); ΔG (A to B) (eV); B at equilibrium (%)
CS(=O)(=O)C1CC=C(O)C(=[N+]([O-])O)C1: CS(=O)(=O)C1CCC(=O)C([N+](=O)[O-])C1; -0.488; -0.492; >99
CS(=O)(=O)C1CC=C(O)C([N+](=O)[O-])C1: CS(=O)(=O)C1CCC(=O)C([N+](=O)[O-])C1; -0.221; -0.232; >99
CS(=O)(=O)C1CCC(O)=C([N+](=O)[O-])C1: CS(=O)(=O)C1CCC(=O)C([N+](=O)[O-])C1; 0.107; 0.078; 4
CS(=O)(=O)C1CCC(=O)C(=[N+]([O-])O)C1: CS(=O)(=O)C1CCC(=O)C([N+](=O)[O-])C1; -0.050; -0.081; 96